Electron affinities of radicals, calculated (isolated molecules, 298.15 K, machine-learned potential, ±3 kJ/mol)

| radical | anion | electron affinity (kJ/mol) |
| --- | --- | --- |
| C[Si](C)(C)C[C](C(=O)O)C1CCC1 | C[Si](C)(C)C[C-](C(=O)O)C1CCC1 | 146 |
| COC(=O)CN(C)C(=O)[CH]Cc1ccccc1 | COC(=O)CN(C)C(=O)[CH-]Cc1ccccc1 | 182 |
| COC(=O)[CH]N(C)C(=O)CCc1ccccc1 | COC(=O)[CH-]N(C)C(=O)CCc1ccccc1 | 192 |
| O=C([CH]N[N+](=O)[O-])OCc1ccccc1 | O=C([CH-]N[N+](=O)[O-])OCc1ccccc1 | 225 |
| [S]c1cccnc1Cl | [S-]c1cccnc1Cl | 274 |
| O=C[C](CCc1cn[nH]c1)n1cnc(S(=O)(=O)c2cccnc2)n1 | O=C[C-](CCc1cn[nH]c1)n1cnc(S(=O)(=O)c2cccnc2)n1 | 293 |
| [CH2]S(=O)(=O)CC(=O)Nc1cccc([N+](=O)[O-])c1 | [CH2-]S(=O)(=O)CC(=O)Nc1cccc([N+](=O)[O-])c1 | 299 |
| C[Si](C)(C)CC(C([O])=O)C1CCC1 | C[Si](C)(C)CC(C(=O)[O-])C1CCC1 | 344 |
| CS(=O)(=O)[CH]C(=O)Nc1cccc([N+](=O)[O-])c1 | CS(=O)(=O)[CH-]C(=O)Nc1cccc([N+](=O)[O-])c1 | 350 |
| O=CC(CCC1=C[N]N=C1)n1cnc(S(=O)(=O)c2cccnc2)n1 | O=CC(CCc1cn[n-]c1)n1cnc(S(=O)(=O)c2cccnc2)n1 | 354 |
| CS(=O)(=O)CC(=O)[N]c1cccc([N+](=O)[O-])c1 | CS(=O)(=O)CC(=O)[N-]c1cccc([N+](=O)[O-])c1 | 361 |